Distorted molecules, calculated positions (Å), displacements from the relaxed shape (Å), forces (eV/Å, ±0.009) and work on the way back, half of force times distance (eV). Atoms in the order of the SMILES, hydrogens last

## [C-]#[N+]CCCl

9
positions, displacements, forces, work
C 0.135 2.449 -0.992 0.000 0.000 0.000 -0.012 0.010 -0.013 0.000
N 0.313 1.463 -0.388 0.000 0.000 0.000 0.124 0.128 0.047 0.000
C 0.495 0.242 0.322 0.000 0.000 0.000 -0.117 0.629 -0.367 0.000
C -0.545 -0.769 -0.126 0.000 0.000 0.000 -0.956 5.221 -3.107 0.000
Cl -0.320 -2.104 0.656 -0.031 0.182 -0.106 1.116 -6.997 4.041 0.868
H 1.497 -0.135 0.127 0.000 0.000 0.000 -0.012 -0.041 -0.015 0.000
H 0.399 0.435 1.388 0.000 0.000 0.000 -0.023 -0.033 0.011 0.000
H -1.549 -0.419 0.092 0.000 0.000 0.000 -0.036 0.531 -0.324 0.000
H -0.454 -0.981 -1.186 0.000 0.000 0.000 -0.083 0.552 -0.273 0.000

Sum of the work: 0.868 eV. Energy above the relaxed shape: 0.730 eV

## O=N[C@@H](C[N+](=O)[O-])Oc1ccccc1

22
positions, displacements, forces, work
O -0.076 2.017 -1.998 0.000 0.000 0.000 -0.018 0.055 -0.023 0.000
N 0.354 2.479 -0.978 0.000 0.000 0.000 0.088 -0.187 -0.106 0.000
C 0.026 1.646 0.241 0.000 0.000 0.000 0.366 0.283 -1.793 0.000
C -0.732 2.573 1.158 0.000 0.000 0.000 2.339 0.706 -3.194 0.000
N -0.523 1.929 2.352 0.316 -0.049 -0.176 -20.721 8.242 -0.290 3.450
O 0.142 1.406 2.969 0.000 0.000 0.000 14.497 -8.955 7.808 0.000
O -1.895 2.142 3.113 0.000 0.000 0.000 3.307 -0.074 -2.874 0.000
O -0.767 0.544 -0.002 0.000 0.000 0.000 0.014 0.138 0.141 0.000
C -0.162 -0.622 -0.424 0.000 0.000 0.000 0.046 -0.104 -0.034 0.000
C -0.956 -1.761 -0.342 0.000 0.000 0.000 -0.012 0.011 0.012 0.000
C -0.439 -2.983 -0.744 0.000 0.000 0.000 0.007 0.021 -0.003 0.000
C 0.865 -3.075 -1.223 0.000 0.000 0.000 0.015 0.019 0.000 0.000
C 1.645 -1.930 -1.301 0.000 0.000 0.000 -0.038 0.014 0.018 0.000
C 1.137 -0.693 -0.907 0.000 0.000 0.000 0.004 -0.009 0.010 0.000
H 0.995 1.388 0.677 0.000 0.000 0.000 0.072 -0.002 -0.052 0.000
H -1.747 2.734 0.809 0.000 0.000 0.000 -0.069 -0.391 0.839 0.000
H -0.209 3.519 1.275 0.000 0.000 0.000 0.087 0.239 -0.439 0.000
H -1.961 -1.669 0.041 0.000 0.000 0.000 -0.007 0.000 0.003 0.000
H -1.056 -3.867 -0.677 0.000 0.000 0.000 -0.016 -0.012 0.000 0.000
H 1.265 -4.028 -1.535 0.000 0.000 0.000 0.001 -0.002 0.001 0.000
H 2.655 -1.985 -1.679 0.000 0.000 0.000 0.030 -0.008 -0.011 0.000
H 1.755 0.187 -1.001 0.000 0.000 0.000 0.007 0.013 -0.011 0.000

Sum of the work: 3.450 eV. Energy above the relaxed shape: 4.102 eV

## O[C@@H]1CCC=C[C@H]1c1ccc(F)cc1

27
positions, displacements, forces, work
O -2.109 -0.685 0.831 0.022 -0.037 -0.061 -3.711 5.860 1.213 0.186
C -1.143 0.309 0.851 0.041 -0.096 -0.003 -1.229 4.175 1.041 0.227
C -1.962 1.635 1.130 -0.035 -0.070 0.063 5.474 2.087 -5.703 0.348
C -0.986 2.948 1.285 -0.038 0.080 0.099 1.280 -4.162 -4.277 0.403
C 0.156 2.807 0.076 0.008 0.022 -0.089 -2.377 4.188 4.842 0.179
C 0.430 1.777 -0.586 0.052 0.072 -0.001 -2.792 -5.950 -0.580 0.287
C -0.460 0.451 -0.483 -0.032 0.015 -0.005 2.499 0.655 0.806 0.037
C 0.384 -0.792 -0.679 -0.036 0.011 -0.043 1.523 2.589 2.309 0.063
C 1.560 -0.885 0.088 -0.064 0.053 0.027 1.250 -3.990 -2.015 0.173
C 2.419 -2.133 -0.047 0.033 -0.039 -0.009 1.067 6.889 4.227 0.136
C 1.947 -3.063 -0.786 0.019 0.057 0.062 -2.086 -6.066 -3.965 0.316
F 2.635 -4.291 -0.901 -0.027 -0.051 0.050 -0.522 1.531 0.185 0.027
C 0.733 -3.035 -1.526 -0.013 -0.007 0.029 0.212 3.504 1.334 -0.006
C -0.020 -1.807 -1.456 -0.016 0.053 -0.016 -0.127 -4.126 -1.575 0.096
H -1.652 -1.398 0.737 0.011 0.074 0.003 3.819 -7.464 -0.927 0.257
H -0.415 0.314 1.697 0.033 0.036 0.037 -0.240 -0.894 -0.526 0.030
H -2.503 1.616 1.913 0.043 -0.006 -0.047 -3.897 -0.745 5.542 0.212
H -2.570 1.857 0.253 0.027 -0.001 0.035 -0.193 -0.234 0.026 0.002
H -0.437 2.898 2.174 0.067 0.012 -0.012 0.562 0.286 1.500 -0.012
H -1.453 3.859 1.077 0.024 0.043 -0.001 -0.952 1.234 0.208 -0.015
H 0.759 3.676 -0.037 -0.023 0.020 -0.076 0.363 0.761 -0.104 -0.007
H 1.132 1.671 -1.312 -0.051 -0.044 -0.002 2.170 0.182 -1.894 0.057
H -1.193 0.501 -1.236 -0.006 0.079 0.032 -1.075 0.025 -0.977 0.011
H 1.937 -0.113 0.685 -0.033 0.012 -0.001 0.242 1.054 0.733 -0.002
H 3.405 -2.154 0.513 0.086 0.055 0.019 -1.508 -0.257 -0.880 0.080
H 0.428 -3.793 -2.175 0.001 0.055 0.005 -0.216 -1.211 -0.583 0.035
H -0.981 -1.761 -1.979 -0.049 0.007 0.011 0.460 0.077 0.041 0.011

Sum of the work: 3.130 eV. Energy above the relaxed shape: 3.100 eV

## CC(=O)OCc1cccc(Br)c1

21
positions, displacements, forces, work
C -2.459 -0.172 -2.539 0.000 0.000 0.000 -0.008 -0.007 -0.030 0.000
C -1.705 -0.846 -1.435 0.000 0.000 0.000 0.040 -0.004 0.020 0.000
O -2.193 -1.328 -0.445 0.000 0.000 0.000 -0.015 0.000 -0.008 0.000
O -0.380 -0.839 -1.687 0.000 0.000 0.000 -0.012 -0.006 0.000 0.000
C 0.452 -1.407 -0.654 0.000 0.000 0.000 0.011 -0.011 -0.009 0.000
C 0.772 -0.392 0.403 0.000 0.000 0.000 0.021 0.013 -0.036 0.000
C 0.029 -0.323 1.580 0.000 0.000 0.000 0.005 -0.014 -0.017 0.000
C 0.327 0.641 2.537 0.000 0.000 0.000 0.005 0.062 0.073 0.000
C 1.362 1.546 2.332 0.000 0.000 0.000 -0.370 -0.359 0.027 0.000
C 2.096 1.467 1.154 0.000 0.000 0.000 -2.542 -2.155 0.569 0.000
Br 3.398 2.587 0.886 -0.113 -0.097 0.023 3.295 2.836 -0.681 0.332
C 1.814 0.511 0.191 0.000 0.000 0.000 -0.414 -0.355 0.086 0.000
H -3.523 -0.298 -2.379 0.000 0.000 0.000 0.002 0.002 -0.002 0.000
H -2.165 -0.586 -3.501 0.000 0.000 0.000 -0.006 0.004 0.016 0.000
H -2.208 0.887 -2.545 0.000 0.000 0.000 -0.002 0.003 0.005 0.000
H 1.353 -1.719 -1.176 0.000 0.000 0.000 -0.017 0.003 0.002 0.000
H -0.049 -2.272 -0.229 0.000 0.000 0.000 -0.007 -0.008 0.002 0.000
H -0.786 -1.015 1.733 0.000 0.000 0.000 -0.008 -0.006 -0.004 0.000
H -0.250 0.694 3.449 0.000 0.000 0.000 -0.014 -0.020 -0.001 0.000
H 1.601 2.298 3.070 0.000 0.000 0.000 0.014 0.007 -0.010 0.000
H 2.398 0.468 -0.717 0.000 0.000 0.000 0.019 0.014 -0.002 0.000

Sum of the work: 0.332 eV. Energy above the relaxed shape: 0.294 eV

## c1coc([C@@H]2CN2)c1

15
positions, displacements, forces, work
C 0.980 2.185 -0.472 0.005 0.004 0.026 -1.366 -0.729 0.626 -0.003
C 1.370 1.169 -1.247 -0.024 0.039 -0.007 0.520 -0.690 -0.005 0.020
O 0.751 0.013 -0.876 0.010 0.022 -0.008 -0.820 -0.093 0.294 0.006
C -0.149 0.351 0.125 -0.036 0.015 -0.012 0.298 -1.593 -0.303 0.015
C -0.977 -0.724 0.693 -0.037 0.008 -0.013 1.503 0.203 -0.684 0.023
C -0.467 -2.117 0.732 -0.026 0.009 -0.012 0.277 -0.876 1.357 0.016
N -1.517 -1.749 -0.158 0.006 0.006 0.021 -0.815 -0.138 -2.287 0.027
C -0.064 1.638 0.430 -0.049 -0.025 0.029 2.333 1.191 -2.040 0.102
H 1.303 3.176 -0.594 -0.019 -0.019 -0.015 0.250 1.047 0.137 0.013
H 2.113 1.061 -2.024 0.003 0.041 0.008 -0.200 0.096 0.121 -0.002
H -1.605 -0.379 1.452 0.000 0.016 -0.036 -0.932 0.346 1.038 0.016
H 0.503 -2.317 0.308 -0.037 -0.009 -0.019 0.159 0.055 0.100 0.004
H -0.793 -2.785 1.553 -0.052 -0.014 -0.003 0.399 0.524 -0.526 0.013
H -1.117 -1.631 -1.109 0.014 0.001 -0.002 -0.508 -0.086 0.829 0.004
H -0.581 2.209 1.113 -0.006 0.006 -0.030 -1.099 0.741 1.341 0.015

Sum of the work: 0.268 eV. Energy above the relaxed shape: 0.268 eV

## CS(=O)(=O)CO/C=C/Br

16
positions, displacements, forces, work
C 1.947 0.407 -1.154 0.000 0.000 0.000 -0.007 0.022 0.025 0.000
S 1.588 -0.066 0.506 0.000 0.000 0.000 0.032 -0.029 -0.046 0.000
O 1.248 -1.459 0.509 0.000 0.000 0.000 -0.026 -0.001 0.003 0.000
O 2.606 0.439 1.376 0.000 0.000 0.000 -0.004 0.019 0.021 0.000
C 0.097 0.863 0.884 0.000 0.000 0.000 0.086 0.010 0.094 0.000
O -0.943 0.602 -0.016 0.000 0.000 0.000 -0.191 -0.038 -0.117 0.000
C -1.667 -0.539 0.230 0.000 0.000 0.000 -0.252 -0.662 0.195 0.000
C -2.837 -0.703 -0.376 0.000 0.000 0.000 -1.077 -1.799 0.359 0.000
Br -4.040 -2.579 -0.071 -0.201 -0.313 0.051 1.880 2.827 -0.422 0.642
H 2.807 -0.188 -1.450 0.000 0.000 0.000 0.014 -0.010 -0.002 0.000
H 1.089 0.174 -1.777 0.000 0.000 0.000 -0.008 0.000 -0.013 0.000
H 2.190 1.466 -1.179 0.000 0.000 0.000 -0.007 -0.006 -0.005 0.000
H -0.145 0.600 1.916 0.000 0.000 0.000 -0.006 0.006 -0.008 0.000
H 0.344 1.920 0.817 0.000 0.000 0.000 -0.022 -0.010 -0.006 0.000
H -1.220 -1.272 0.888 0.000 0.000 0.000 0.008 0.027 -0.005 0.000
H -3.265 0.024 -1.047 0.000 0.000 0.000 -0.422 -0.355 -0.071 0.000

Sum of the work: 0.642 eV. Energy above the relaxed shape: 0.871 eV